**Enthalpies of isomers (calculated, isolated molecules, 298.15 K)**

C7H8O3 (±0.2 kcal/mol)

| isomer | relative enthalpy (kcal/mol) |
| --- | --- |
| O=C(O)CC1=C[C@H]1[C@H]1CO1 | 0.0 |
| O=C(O)CC1=C[C@H]1[C@@H]1CO1 | 0.4 |

C9H10ClNOS (±0.2 kcal/mol)

| isomer | relative enthalpy (kcal/mol) |
| --- | --- |
| C[S@](=O)C/N=C/c1ccc(Cl)cc1 | 0.0 |
| C[S@](=O)C/N=C\c1ccc(Cl)cc1 | 5.2 |

C17H28N2OSi (±0.3 kcal/mol)

| isomer | relative enthalpy (kcal/mol) |
| --- | --- |
| C[Si](C)(C)c1ccnc(CN[C@H]2CCC[C@@H]3CCO[C@@H]32)c1 | 0.0 |
| C[Si](C)(C)c1ccnc(CN[C@H]2CCC[C@H]3CCO[C@H]32)c1 | 0.1 |
| C[Si](C)(C)c1ccnc(CN[C@H]2CCC[C@H]3CCO[C@@H]32)c1 | 0.4 |
| C[Si](C)(C)c1ccnc(CN[C@H]2CCC[C@@H]3CCO[C@H]32)c1 | 1.9 |

C7H12OS (±0.4 kcal/mol)

| isomer | relative enthalpy (kcal/mol) |
| --- | --- |
| C=C(C)CC(=O)SCC | 0.0 |
| C=CCCC(=O)SCC | 2.9 |
| CC(=O)SCC1CCC1 | 6.4 |
| CCSC(=O)CC1CC1 | 9.2 |
| CSCC(=O)CC1CC1 | 17.2 |

C5H9N5O5S (±0.7 kcal/mol)

| isomer | relative enthalpy (kcal/mol) |
| --- | --- |
| O=Cn1nnnc1S(=O)(=O)NC(CO)CO | 0.0 |
| NS(=O)(=O)Cc1n[nH]c(OCC[N+](=O)[O-])n1 | 14.0 |

C5H10FN (±0.3 kcal/mol)

| isomer | relative enthalpy (kcal/mol) |
| --- | --- |
| N[C@H]1CCC[C@@H]1F | 0.0 |
| N[C@H]1CC[C@H](F)C1 | 0.2 |
| C=CCC[C@H](N)F | 8.5 |
| CCCC(=N)CF | 9.9 |
| C/C(=C\CF)CN | 18.1 |
| NCC/C=C/CF | 19.3 |
| CN(C)C/C=C\F | 29.8 |
| FN1CCCCC1 | 40.8 |

C10H13BrF3NO (±0.3 kcal/mol)

| isomer | relative enthalpy (kcal/mol) |
| --- | --- |
| C[C@H](Br)[C@@]1(C#N)CC[C@@H](OC(F)(F)F)CC1 | 0.0 |
| C[C@H](Br)[C@@]1(C#N)CC[C@H](OC(F)(F)F)CC1 | 0.5 |

C10H14N8O3S (±0.3 kcal/mol)

| isomer | relative enthalpy (kcal/mol) |
| --- | --- |
| N[C@H]1C[C@@H](OCc2c[nH]nn2)[C@H](NC(=O)Nc2ncno2)S1 | 0.0 |
| N[C@H]1C[C@@H](OCc2c[nH]nn2)[C@@H](NC(=O)Nc2ncno2)S1 | 2.6 |
| N[C@H]1C[C@H](OCc2c[nH]nn2)[C@@H](NC(=O)Nc2ncno2)S1 | 2.6 |
| N[C@H]1C[C@H](OCc2c[nH]nn2)[C@H](NC(=O)Nc2ncno2)S1 | 4.6 |